Calculated bonds broken and formed (gas phase, 298.15 K, bond dissociation enthalpies in kJ/mol, ±2 kJ/mol)

N#CNNc1ccccc1 + C (methane) → CNC#N + Nc1ccccc1 (aniline)
Broken: N-N in N#CNNc1ccccc1 176.3, C-H in C (methane) 438.0
Formed: N-C in CNC#N 319.8, N-H in Nc1ccccc1 (aniline) 380.2
ΔH = 614.3 - 700.0 = -85.7 kJ/mol

O=C(O)C1CCN(S)C1 + Cl (hydrogen chloride) → O=C(O)C1CCN(Cl)C1 + S (hydrogen sulfide)
Broken: N-S in O=C(O)C1CCN(S)C1 249.7, Cl-H in Cl (hydrogen chloride) 431.1
Formed: N-Cl in O=C(O)C1CCN(Cl)C1 231.9, S-H in S (hydrogen sulfide) 380.5
ΔH = 680.8 - 612.4 = 68.4 kJ/mol

C=Cc1ccc(Cc2ccccc2)s1 + F (hydrogen fluoride) → Fc1ccc(Cc2ccccc2)s1 + C=C (ethylene)
Broken: C-C in C=Cc1ccc(Cc2ccccc2)s1 510.0, F-H in F (hydrogen fluoride) 570.3
Formed: C-F in Fc1ccc(Cc2ccccc2)s1 518.4, C-H in C=C (ethylene) 462.1
ΔH = 1080.3 - 980.5 = 99.8 kJ/mol